Calculated positions (Å), a relaxed molecule. Atoms in no particular order

{"atoms": ["O", "H", "C", "C", "C", "H", "C", "C", "F", "H", "N", "F", "H", "H", "F", "H", "C", "F", "C", "H", "F", "C", "C", "C", "C", "H"],
 "positions": [[0.051, 4.286, -1.339], [-2.068, 0.951, -1.429], [1.583, -1.384, -0.181], [-0.575, -2.233, 0.482], [-0.401, -0.063, -0.566], [0.558, 1.896, 1.211], [0.979, -0.226, -0.656], [0.804, -2.383, 0.389], [-1.19, 1.464, 2.054], [-1.177, -3.016, 0.919], [-0.297, 2.035, -1.945], [-0.417, 3.5, 1.863], [2.653, -1.51, -0.259], [-2.245, -0.959, 0.071], [2.554, -3.949, 0.251], [-2.134, 2.823, 0.076], [1.465, -3.609, 0.948], [1.858, -3.421, 2.215], [-1.133, 2.422, -0.075], [1.582, 0.551, -1.105], [0.644, -4.664, 0.947], [-1.078, 1.192, -1.042], [-1.171, -1.077, 0.0], [-0.456, 2.291, 1.259], [-0.35, 3.169, -1.176], [-0.042, 1.914, -2.912]]}

Bonds of each atom but hydrogen, with their lengths:
O1: C25 1.198
C3: C7 1.390, C8 1.389, H13 1.080
C4: C8 1.390, H10 1.080, C23 1.387
C5: C7 1.393, C22 1.503, C23 1.393
C7: C3 1.390, C5 1.393, H20 1.081
C8: C3 1.389, C4 1.390, C17 1.501
F9: C24 1.362
N11: C22 1.462, C25 1.371, H26 1.007
F12: C24 1.352
F15: C17 1.337
C17: C8 1.501, F15 1.337, F18 1.340, F21 1.337
F18: C17 1.340
C19: H16 1.089, C22 1.566, C24 1.502, C25 1.544
F21: C17 1.337
C22: H2 1.090, C5 1.503, N11 1.462, C19 1.566
C23: C4 1.387, C5 1.393, H14 1.083
C24: H6 1.089, F9 1.362, F12 1.352, C19 1.502
C25: O1 1.198, N11 1.371, C19 1.544

Double bond: O1=C25
Aromatic bonds: C3:C7, C3:C8, C4:C8, C4:C23, C5:C7, C5:C23

SMILES: O=C1N[C@@H](c2ccc(C(F)(F)F)cc2)[C@H]1C(F)F

Atoms in the order of the SMILES: O1, C25, N11, C22, C5, C23, C4, C8, C17, F18, F15, F21, C3, C7, C19, C24, F12, F9